Conformers, computed (isolated molecules, atoms numbered as in the SMILES, hydrogens last, ±0.1 kcal/mol)

CC(=O)Nc1ccc(N(C)C(=O)[C@@H]2CCC[C@@H]2O)cc1B(O)O:

conformer,shape,energy above the lowest (kcal/mol)
1,C1-C2-N4-C5 -178°; C2-N4-C5-C6 3°; C7-C8-N9-C10 45°; C8-N9-C11-O12 -4°; N9-C11-C13-C14 -87°; hydrogen bond N4-H···O22 1.92 Å; hydrogen bond O18-H···O12 1.87 Å,0.00
2,C1-C2-N4-C5 -176°; C2-N4-C5-C6 35°; C7-C8-N9-C10 106°; C8-N9-C11-O12 163°; N9-C11-C13-C14 -132°; hydrogen bond O18-H···O12 2.22 Å,2.29
3,C1-C2-N4-C5 -174°; C2-N4-C5-C6 37°; C7-C8-N9-C10 -131°; C8-N9-C11-O12 -3°; N9-C11-C13-C14 -87°; hydrogen bond O18-H···O12 1.87 Å,4.65
4,C1-C2-N4-C5 -177°; C2-N4-C5-C6 -2°; C7-C8-N9-C10 -66°; C8-N9-C11-O12 -175°; N9-C11-C13-C14 -139°; hydrogen bond N4-H···O23 1.89 Å,5.14
5,C1-C2-N4-C5 -3°; C2-N4-C5-C6 46°; C7-C8-N9-C10 -48°; C8-N9-C11-O12 2°; N9-C11-C13-C14 -150°; hydrogen bond N4-H···O22 2.03 Å,10.43

CSc1ccc(Cc2ccccc2)[nH]1:

conformer,shape,energy above the lowest (kcal/mol)
1,C1-S2-C3-C4 -91°; C5-C6-C7-C8 146°; C6-C7-C8-C9 105°,0.00
2,C1-S2-C3-C4 -95°; C5-C6-C7-C8 -136°; C6-C7-C8-C9 64°,0.05
3,C1-S2-C3-C4 94°; C5-C6-C7-C8 138°; C6-C7-C8-C9 -66°,0.05
4,C1-S2-C3-C4 93°; C5-C6-C7-C8 145°; C6-C7-C8-C9 104°,0.08
5,C1-S2-C3-C4 92°; C5-C6-C7-C8 -3°; C6-C7-C8-C9 -82°,1.02

CCCC(=O)CCc1ccccc1:

conformer,shape,energy above the lowest (kcal/mol)
1,C1-C2-C3-C4 72°; C2-C3-C4-O5 4°; C3-C4-C6-C7 112°; C4-C6-C7-C8 -63°; C6-C7-C8-C9 97°,0.00
2,C1-C2-C3-C4 179°; C2-C3-C4-O5 6°; C3-C4-C6-C7 108°; C4-C6-C7-C8 -59°; C6-C7-C8-C9 94°,0.12
3,C1-C2-C3-C4 179°; C2-C3-C4-O5 3°; C3-C4-C6-C7 111°; C4-C6-C7-C8 -60°; C6-C7-C8-C9 94°,0.13
4,C1-C2-C3-C4 70°; C2-C3-C4-O5 14°; C3-C4-C6-C7 -157°; C4-C6-C7-C8 73°; C6-C7-C8-C9 84°,0.26
5,C1-C2-C3-C4 73°; C2-C3-C4-O5 7°; C3-C4-C6-C7 -118°; C4-C6-C7-C8 63°; C6-C7-C8-C9 -94°,0.32

C#Cc1nnccc1OC:

conformer,shape,energy above the lowest (kcal/mol)
1,C7-C8-O9-C10 0°,0.00
2,C7-C8-O9-C10 112°,3.65

C=C[C@@H](N)S/C=C\CO:

conformer,shape,energy above the lowest (kcal/mol)
1,C1-C2-C3-N4 125°; C2-C3-N4-H14 -57°; C2-C3-S5-C6 -46°; C3-S5-C6-C7 -87°; C6-C7-C8-O9 99°; hydrogen bond O9-H···N4 1.99 Å,0.00
2,C1-C2-C3-N4 1°; C2-C3-N4-H14 -177°; C2-C3-S5-C6 -63°; C3-S5-C6-C7 -146°; C6-C7-C8-O9 144°,0.70
3,C1-C2-C3-N4 4°; C2-C3-N4-H14 -175°; C2-C3-S5-C6 165°; C3-S5-C6-C7 -170°; C6-C7-C8-O9 129°,1.31
4,C1-C2-C3-N4 127°; C2-C3-N4-H14 175°; C2-C3-S5-C6 67°; C3-S5-C6-C7 -155°; C6-C7-C8-O9 132°,1.42
5,C1-C2-C3-N4 122°; C2-C3-N4-H14 -177°; C2-C3-S5-C6 -64°; C3-S5-C6-C7 155°; C6-C7-C8-O9 -132°,1.51

CC(=O)OC[C@@H](O)[C@@H](O)S:

conformer,shape,energy above the lowest (kcal/mol)
1,C1-C2-O4-C5 -176°; C2-O4-C5-C6 -72°; O4-C5-C6-O7 96°; C5-C6-O7-H17 -44°; C5-C6-C8-O9 177°; hydrogen bond O7-H···O3 1.89 Å,0.00
2,C1-C2-O4-C5 180°; C2-O4-C5-C6 175°; O4-C5-C6-O7 -70°; C5-C6-O7-H17 88°; C5-C6-C8-O9 -75°; hydrogen bond O7-H···O9 2.19 Å,0.86
3,C1-C2-O4-C5 -180°; C2-O4-C5-C6 177°; O4-C5-C6-O7 -68°; C5-C6-O7-H17 173°; C5-C6-C8-O9 58°,1.28
4,C1-C2-O4-C5 175°; C2-O4-C5-C6 77°; O4-C5-C6-O7 -81°; C5-C6-O7-H17 31°; C5-C6-C8-O9 177°; hydrogen bond O7-H···O3 1.86 Å; hydrogen bond O9-H···O7 2.16 Å,1.41
5,C1-C2-O4-C5 -179°; C2-O4-C5-C6 179°; O4-C5-C6-O7 179°; C5-C6-O7-H17 68°; C5-C6-C8-O9 -179°; hydrogen bond O9-H···O7 2.25 Å,1.56